**Enthalpies of homolysis, calculated (isolated molecules, 298.15 K, ±2 kJ/mol)**

c1cc2ocnc2nn1:

bond: radicals formed; enthalpy of homolysis (kJ/mol)
- C-H: [c]1nc2nnccc2o1 + hydrogen atom ([H]); 496.5
- C-H: [c]1cnnc2ncoc12 + hydrogen atom ([H]); 472.1
- C-H: [c]1cc2ocnc2nn1 + hydrogen atom ([H]); 458.2

O=CCOC(=O)CC=O:

- C-O: [O]CC=O + O=[C]CC=O; 420.2
- C-H: O=C[CH]C(=O)OCC=O + hydrogen atom ([H]); 381.9
- C-H: O=[C]CC(=O)OCC=O + hydrogen atom ([H]); 377.0
- C-H: O=[C]COC(=O)CC=O + hydrogen atom ([H]); 376.5
- C-H: O=C[CH]OC(=O)CC=O + hydrogen atom ([H]); 375.3
- C-C: O=[C]OCC=O + [CH2]C=O; 361.7
- C-O: [CH2]C=O + [O]C(=O)CC=O; 342.4
- C-C: formyl radical ([CH]=O) + [CH2]OC(=O)CC=O; 340.9
- C-C: [CH2]C(=O)OCC=O + formyl radical ([CH]=O); 326.4

CCOC(=S)CBr:

- C-H: [CH2]COC(=S)CBr + hydrogen atom ([H]); 430.6
- C-H: C[CH]OC(=S)CBr + hydrogen atom ([H]); 408.2
- C-O: CC[O] + S=[C]CBr; 403.9
- C-C: methyl radical ([CH3]) + [CH2]OC(=S)CBr; 379.4
- C-H: CCOC(=S)[CH]Br + hydrogen atom ([H]); 363.3
- C-C: CCO[C]=S + [CH2]Br; 361.7
- C-O: ethyl radical ([CH2]C) + [O]C(=S)CBr; 269.2
- C-Br: [CH2]C(=S)OCC + bromine atom ([Br]); 240.8